**Conformers of CS[C@@H]1c2cc([N+](=O)[O-])ccc2[C@@H](S)[C@@H]1Br (calculated, isolated molecules, atoms numbered as in the SMILES, hydrogens last, ±0.4 kJ/mol)**

conformer  shape                                                        relative energy (kJ/mol)
1          C1-S2-C3-C4 56°; C5-C6-N7-O8 -178°; C12-C13-S14-H25 -174°    0.0
2          C1-S2-C3-C4 -156°; C5-C6-N7-O8 -179°; C12-C13-S14-H25 -173°  0.4
3          C1-S2-C3-C4 -92°; C5-C6-N7-O8 4°; C12-C13-S14-H25 -178°      1.8
4          C1-S2-C3-C4 -177°; C5-C6-N7-O8 2°; C12-C13-S14-H25 40°       2.4
5          C1-S2-C3-C4 -92°; C5-C6-N7-O8 -177°; C12-C13-S14-H25 37°     3.3